Bonds broken and formed, computed (gas phase, 298.15 K, bond dissociation enthalpies in kJ/mol, from a machine-learned potential, ±1.9 kJ/mol)

CN=C(O)COC + methane (C) → ethane (CC) + COCC(=N)O
Broken: C-N in CN=C(O)COC 343, C-H in methane (C) 438
Formed: C-C in ethane (CC) 377, N-H in COCC(=N)O 425
ΔH = 781 - 802 = -21 kJ/mol